Bond lengths and angles, computed (gas phase, atoms numbered as in the SMILES, hydrogens last):

CC(=O)N/N=C\C=C\C(N)=O

bond: length (Å)
C1-C2: 1.500
C2=O3: 1.212
C2-N4: 1.381
N4-N5: 1.349
N5=C6: 1.290
C6-C7: 1.449
C7=C8: 1.340
C8-C9: 1.488
C9-N10: 1.358
C9=O11: 1.217

angle: value (degrees)
C1-C2-O3: 124.4
C1-C2-N4: 116.5
O3-C2-N4: 119.1
C2-N4-N5: 121.3
N4-N5-C6: 119.2
N5-C6-C7: 128.1
C6-C7-C8: 122.0
C7-C8-C9: 119.8
C8-C9-N10: 114.7
C8-C9-O11: 122.6
N10-C9-O11: 122.6

CC(=O)N/N=C\C=C/Cl

bond: length (Å)
C1-C2: 1.500
C2=O3: 1.213
C2-N4: 1.380
N4-N5: 1.351
N5=C6: 1.290
C6-C7: 1.451
C7=C8: 1.339
C8-Cl9: 1.718

angle: value (degrees)
C1-C2-O3: 124.5
C1-C2-N4: 116.5
O3-C2-N4: 119.0
C2-N4-N5: 121.5
N4-N5-C6: 119.1
N5-C6-C7: 127.7
C6-C7-C8: 124.5
C7-C8-Cl9: 124.0

CC(=O)N/N=C\C=C\Cl

bond: length (Å)
C1-C2: 1.500
C2=O3: 1.213
C2-N4: 1.379
N4-N5: 1.353
N5=C6: 1.287
C6-C7: 1.453
C7=C8: 1.337
C8-Cl9: 1.714

angle: value (degrees)
C1-C2-O3: 124.4
C1-C2-N4: 116.5
O3-C2-N4: 119.1
C2-N4-N5: 121.5
N4-N5-C6: 118.9
N5-C6-C7: 128.3
C6-C7-C8: 120.1
C7-C8-Cl9: 122.8

CC(=O)N/N=C\C=C/[Si](C)(C)C

bond: length (Å)
C1-C2: 1.501
C2=O3: 1.214
C2-N4: 1.378
N4-N5: 1.354
N5=C6: 1.290
C6-C7: 1.454
C7=C8: 1.349
C8-Si9: 1.880
Si9-C10: 1.868
Si9-C11: 1.865
Si9-C12: 1.868

angle: value (degrees)
C1-C2-O3: 124.3
C1-C2-N4: 116.5
O3-C2-N4: 119.2
C2-N4-N5: 121.5
N4-N5-C6: 118.8
N5-C6-C7: 128.6
C6-C7-C8: 123.3
C7-C8-Si9: 128.8
C8-Si9-C10: 110.4
C8-Si9-C11: 106.2
C8-Si9-C12: 110.6
C10-Si9-C11: 109.6
C10-Si9-C12: 110.4
C11-Si9-C12: 109.5